**Geometry and vibrations, calculated (isolated molecules, Å, at the energy minimum)**

CCC(=O)CC(=O)C(N)=O, C6H9NO3

Frequencies (harmonic, cm-1): 35, 58, 71, 95, 129, 206, 237, 259, 326, 350, 375, 420, 467, 529, 574, 618, 664, 729, 760, 779, 859, 936, 1008, 1060, 1069, 1100, 1133, 1172, 1226, 1293, 1312, 1395, 1412, 1422, 1446, 1460, 1502, 1508, 1607, 1766, 1772, 1792, 3029, 3056, 3070, 3070, 3133, 3134, 3140, 3599, 3742
Zero-point energy: 4.085 eV
Entropy at 298.15 K (vibrations below 60 cm^-1 counted as 60): 436.5 J/(mol K)
Rotational constants (GHz): 2.476, 0.832, 0.729

19
CCC(=O)CC(=O)C(N)=O C6H9NO3
C -0.667 0.550 0.173
O 1.554 -1.065 -0.669
C -1.155 2.260 -1.616
H 0.773 1.745 -0.758
C -0.270 1.859 -0.452
H 1.666 -3.624 -0.718
H -1.117 1.507 -2.399
H -0.460 0.354 2.299
O -0.053 -2.156 2.201
H -2.192 2.354 -1.302
H 0.768 -3.756 0.776
H -0.271 2.616 0.338
H 1.079 0.617 1.444
C 0.325 -1.375 1.362
O -1.565 -0.144 -0.245
C 1.096 -1.864 0.127
C 0.114 0.112 1.407
H -0.829 3.211 -2.031
N 1.204 -3.199 0.063

CCC(=O)CC(=O)C1CC1, C8H12O2

Frequencies (harmonic, cm-1): 27, 40, 55, 74, 140, 207, 226, 250, 261, 347, 418, 501, 561, 622, 719, 753, 780, 812, 836, 842, 904, 931, 951, 1011, 1036, 1061, 1093, 1100, 1115, 1126, 1133, 1167, 1217, 1225, 1240, 1263, 1298, 1393, 1423, 1428, 1461, 1462, 1474, 1501, 1502, 1508, 1746, 1775, 3029, 3057, 3063, 3076, 3134, 3139, 3150, 3153, 3155, 3205, 3246, 3259
Zero-point energy: 5.064 eV
Entropy at 298.15 K (vibrations below 60 cm^-1 counted as 60): 437.2 J/(mol K)
Rotational constants (GHz): 2.384, 0.748, 0.714

22
CCC(=O)CC(=O)C1CC1 C8H12O2
H -1.415 -2.284 3.151
C -0.006 1.618 -2.849
H 2.256 0.606 0.187
C -1.222 1.240 -2.088
H -0.352 -1.968 0.889
H 0.376 0.900 -3.559
O 0.396 0.893 1.882
C 0.122 1.220 -1.391
C 0.708 -0.112 -1.121
O 0.503 -1.072 -1.833
C 0.643 -0.163 1.344
H 2.089 -1.180 0.091
H -1.849 -0.702 2.494
H 0.159 2.658 -3.080
C 0.037 -1.471 1.783
C 1.561 -0.230 0.132
H -1.651 0.271 -2.293
H -1.907 2.017 -1.788
H 0.326 1.993 -0.667
H 0.861 -2.103 2.127
H -0.613 -0.820 3.733
C -1.023 -1.313 2.855

CN(C)C(=O)CC(=O)C#N, C6H8N2O2

Frequencies (harmonic, cm-1): 34, 54, 68, 100, 128, 134, 182, 214, 258, 296, 380, 424, 456, 565, 580, 614, 673, 764, 853, 965, 991, 1088, 1132, 1134, 1164, 1180, 1254, 1309, 1323, 1441, 1454, 1459, 1484, 1501, 1512, 1514, 1556, 1720, 1779, 2271, 3028, 3036, 3057, 3097, 3101, 3125, 3166, 3180
Zero-point energy: 3.769 eV
Entropy at 298.15 K (vibrations below 60 cm^-1 counted as 60): 443.5 J/(mol K)
Rotational constants (GHz): 2.455, 0.779, 0.717

18
CN(C)C(=O)CC(=O)C#N C6H8N2O2
H 1.370 -1.182 -0.318
C -1.383 -1.384 -0.326
H -2.363 0.930 -1.461
H -1.830 1.945 -0.106
H -3.057 0.683 0.152
C -2.151 0.950 -0.391
H -1.395 -1.594 -1.398
C 0.121 0.488 0.288
C 3.075 0.930 -0.360
C 1.228 -0.527 0.543
H 1.010 -1.134 1.421
H -0.657 -2.032 0.150
O 3.080 0.236 1.864
H -2.364 -1.625 0.080
O 0.364 1.677 0.429
N 3.540 1.405 -1.307
N -1.095 0.010 -0.067
C 2.507 0.226 0.807

CN(C)C(=O)CC(=O)C(F)(F)F, C6H8F3NO2

Frequencies (harmonic, cm-1): 20, 33, 59, 79, 108, 129, 141, 213, 228, 240, 261, 362, 378, 430, 466, 510, 548, 591, 597, 656, 704, 785, 857, 964, 990, 1086, 1093, 1132, 1164, 1179, 1186, 1207, 1260, 1305, 1317, 1376, 1440, 1456, 1461, 1484, 1501, 1512, 1514, 1556, 1718, 1822, 3028, 3034, 3065, 3094, 3098, 3129, 3168, 3179
Zero-point energy: 3.962 eV
Entropy at 298.15 K (vibrations below 60 cm^-1 counted as 60): 476.3 J/(mol K)
Rotational constants (GHz): 1.805, 0.530, 0.516

20
CN(C)C(=O)CC(=O)C(F)(F)F C6H8F3NO2
O -3.120 0.710 -0.817
H 3.143 0.480 -1.345
H -0.999 -1.251 0.450
C 2.531 0.671 -0.464
H 3.118 0.441 0.427
C 0.130 0.431 -0.334
N 1.339 -0.153 -0.508
H 1.929 -1.964 0.390
H 0.645 -2.109 -0.821
F -2.811 2.134 1.530
H 2.233 1.712 -0.441
H -1.259 -0.937 -1.279
C 1.556 -1.582 -0.563
C -1.096 -0.472 -0.308
O -0.025 1.638 -0.216
F -1.385 0.655 2.192
C -2.288 0.403 -0.011
C -2.477 0.861 1.453
H 2.298 -1.800 -1.331
F -3.462 0.132 1.995

CN(C)C(=O)CC(=O)C1CCC1, C9H15NO2

Frequencies (harmonic, cm-1): 33, 47, 64, 73, 85, 124, 134, 148, 212, 246, 278, 320, 367, 411, 464, 525, 584, 621, 648, 724, 754, 782, 830, 897, 937, 944, 950, 965, 998, 1030, 1052, 1087, 1091, 1134, 1150, 1180, 1182, 1210, 1238, 1248, 1256, 1262, 1278, 1280, 1285, 1309, 1398, 1437, 1452, 1473, 1483, 1490, 1493, 1501, 1512, 1516, 1518, 1557, 1713, 1760, 3024, 3027, 3056, 3070, 3077, 3078, 3080, 3087, 3088, 3122, 3133, 3143, 3146, 3175, 3182
Zero-point energy: 6.338 eV
Entropy at 298.15 K (vibrations below 60 cm^-1 counted as 60): 483.7 J/(mol K)
Rotational constants (GHz): 1.389, 0.664, 0.597

27
CN(C)C(=O)CC(=O)C1CCC1 C9H15NO2
H -1.983 -2.791 1.376
H -0.156 -1.048 3.127
C -1.058 -0.284 1.314
H 0.631 -1.442 0.526
H 2.520 0.070 -0.879
H 1.539 0.662 -3.605
C -0.993 -2.414 1.628
C -0.209 0.953 1.326
C -1.075 -1.186 2.560
H 2.713 1.661 -1.627
C -0.436 1.935 0.187
H -0.815 -1.627 -0.501
C 2.049 1.046 -1.017
H -1.930 -1.102 3.225
C -0.459 -1.485 0.517
N 0.772 0.884 -1.679
H -1.435 2.353 0.291
H -0.168 0.203 -3.394
O 0.651 1.147 2.159
C 0.818 0.181 -2.945
H -2.056 -0.060 0.937
O -1.490 0.975 -1.724
H 1.942 1.505 -0.041
C -0.435 1.231 -1.162
H -0.362 -3.244 1.936
H 1.125 -0.857 -2.793
H 0.299 2.732 0.257